Calculated enthalpies of homolysis (gas phase, 298.15 K, machine-learned potential, ±0.6 kcal/mol)

CS(=O)(=O)C1CCCCC1C(N)=O

bond: radicals formed; enthalpy of homolysis (kcal/mol)
N-H: CS(=O)(=O)C1CCCCC1C([NH])=O + hydrogen atom, [H]; 113.4
C-H: [CH2]S(=O)(=O)C1CCCCC1C(N)=O + hydrogen atom, [H]; 104.0
C-N: CS(=O)(=O)C1CCCCC1[C]=O + amino radical, [NH2]; 101.8
C-H: CS(=O)(=O)C1CCC[CH]C1C(N)=O + hydrogen atom, [H]; 100.2
C-H: CS(=O)(=O)C1[CH]CCCC1C(N)=O + hydrogen atom, [H]; 99.9
C-H: CS(=O)(=O)C1C[CH]CCC1C(N)=O + hydrogen atom, [H]; 99.5
C-H: CS(=O)(=O)C1CC[CH]CC1C(N)=O + hydrogen atom, [H]; 99.4
C-H: CS(=O)(=O)[C]1CCCCC1C(N)=O + hydrogen atom, [H]; 95.3
C-H: CS(=O)(=O)C1CCCC[C]1C(N)=O + hydrogen atom, [H]; 91.8
C-C: CS(=O)(=O)C1[CH]CCCC1 + N[C]=O; 88.5
C-S: C[S](=O)=O + NC(=O)C1[CH]CCCC1; 74.2
C-S: methyl radical, [CH3] + NC(=O)C1CCCCC1[S](=O)=O; 71.6

CS(=O)(=O)C1CCCCC1C1CC1

C-H: CS(=O)(=O)C1CCCCC1C1[CH]C1 + hydrogen atom, [H]; 108.8
C-H: CS(=O)(=O)C1CCCCC1[C]1CC1 + hydrogen atom, [H]; 105.6
C-H: [CH2]S(=O)(=O)C1CCCCC1C1CC1 + hydrogen atom, [H]; 104.2
C-H: CS(=O)(=O)C1CCC[CH]C1C1CC1 + hydrogen atom, [H]; 99.4
C-H: CS(=O)(=O)C1CC[CH]CC1C1CC1 + hydrogen atom, [H]; 98.9
C-H: CS(=O)(=O)C1C[CH]CCC1C1CC1 + hydrogen atom, [H]; 98.7
C-C: CS(=O)(=O)C1[CH]CCCC1 + [CH]1CC1; 97.0
C-H: CS(=O)(=O)C1[CH]CCCC1C1CC1 + hydrogen atom, [H]; 96.6
C-H: CS(=O)(=O)[C]1CCCCC1C1CC1 + hydrogen atom, [H]; 95.2
C-H: CS(=O)(=O)C1CCCC[C]1C1CC1 + hydrogen atom, [H]; 93.8
C-S: C[S](=O)=O + [CH]1CCCCC1C1CC1; 70.6
C-S: methyl radical, [CH3] + O=[S](=O)C1CCCCC1C1CC1; 68.0

CS(=O)(=O)C1CCCCC1C=O

C-H: [CH2]S(=O)(=O)C1CCCCC1C=O + hydrogen atom, [H]; 104.4
C-H: CS(=O)(=O)C1CCC[CH]C1C=O + hydrogen atom, [H]; 99.7
C-H: CS(=O)(=O)C1CC[CH]CC1C=O + hydrogen atom, [H]; 99.6
C-H: CS(=O)(=O)C1C[CH]CCC1C=O + hydrogen atom, [H]; 99.4
C-H: CS(=O)(=O)C1[CH]CCCC1C=O + hydrogen atom, [H]; 97.2
C-H: CS(=O)(=O)[C]1CCCCC1C=O + hydrogen atom, [H]; 95.8
C-H: CS(=O)(=O)C1CCCCC1[C]=O + hydrogen atom, [H]; 90.2
C-H: CS(=O)(=O)C1CCCC[C]1C=O + hydrogen atom, [H]; 85.1
C-C: CS(=O)(=O)C1[CH]CCCC1 + formyl radical, [CH]=O; 82.4
C-S: C[S](=O)=O + O=CC1[CH]CCCC1; 71.6
C-S: methyl radical, [CH3] + O=CC1CCCCC1[S](=O)=O; 70.4

CS(=O)(=O)C1CCCCC1Cc1ccccc1

C-H: CS(=O)(=O)C1CCCCC1Cc1cc[c]cc1 + hydrogen atom, [H]; 112.7
C-H: CS(=O)(=O)C1CCCCC1Cc1[c]cccc1 + hydrogen atom, [H]; 112.5
C-H: CS(=O)(=O)C1CCCCC1Cc1c[c]ccc1 + hydrogen atom, [H]; 112.3
C-H: [CH2]S(=O)(=O)C1CCCCC1Cc1ccccc1 + hydrogen atom, [H]; 104.2
C-C: [CH2]C1CCCCC1S(C)(=O)=O + phenyl radical, [c]1ccccc1; 103.0
C-H: CS(=O)(=O)C1C[CH]CCC1Cc1ccccc1 + hydrogen atom, [H]; 99.0
C-H: CS(=O)(=O)C1CCC[CH]C1Cc1ccccc1 + hydrogen atom, [H]; 98.9
C-H: CS(=O)(=O)C1CC[CH]CC1Cc1ccccc1 + hydrogen atom, [H]; 98.8
C-H: CS(=O)(=O)C1CCCC[C]1Cc1ccccc1 + hydrogen atom, [H]; 97.9
C-H: CS(=O)(=O)C1[CH]CCCC1Cc1ccccc1 + hydrogen atom, [H]; 97.2
C-H: CS(=O)(=O)[C]1CCCCC1Cc1ccccc1 + hydrogen atom, [H]; 95.9
C-H: CS(=O)(=O)C1CCCCC1[CH]c1ccccc1 + hydrogen atom, [H]; 88.6
C-C: CS(=O)(=O)C1[CH]CCCC1 + benzyl radical, [CH2]c1ccccc1; 76.2
C-S: C[S](=O)=O + [CH]1CCCCC1Cc1ccccc1; 70.7
C-S: methyl radical, [CH3] + O=[S](=O)C1CCCCC1Cc1ccccc1; 69.0

CS(=O)(=O)C1CCCCC1F

C-F: CS(=O)(=O)C1[CH]CCCC1 + fluorine atom, [F]; 115.3
C-H: [CH2]S(=O)(=O)C1CCCCC1F + hydrogen atom, [H]; 104.5
C-H: CS(=O)(=O)C1CCC[CH]C1F + hydrogen atom, [H]; 100.4
C-H: CS(=O)(=O)C1[CH]CCCC1F + hydrogen atom, [H]; 99.6
C-H: CS(=O)(=O)C1C[CH]CCC1F + hydrogen atom, [H]; 99.6
C-H: CS(=O)(=O)C1CC[CH]CC1F + hydrogen atom, [H]; 99.6
C-H: CS(=O)(=O)[C]1CCCCC1F + hydrogen atom, [H]; 98.9
C-H: CS(=O)(=O)C1CCCC[C]1F + hydrogen atom, [H]; 97.8
C-S: C[S](=O)=O + FC1[CH]CCCC1; 72.5
C-S: methyl radical, [CH3] + O=[S](=O)C1CCCCC1F; 72.0

CS(=O)(=O)C1CCCCC1O

O-H: CS(=O)(=O)C1CCCCC1[O] + hydrogen atom, [H]; 107.3
C-H: [CH2]S(=O)(=O)C1CCCCC1O + hydrogen atom, [H]; 104.6
C-H: CS(=O)(=O)C1CCC[CH]C1O + hydrogen atom, [H]; 100.0
C-H: CS(=O)(=O)C1CC[CH]CC1O + hydrogen atom, [H]; 99.4
C-H: CS(=O)(=O)C1[CH]CCCC1O + hydrogen atom, [H]; 99.2
C-H: CS(=O)(=O)C1C[CH]CCC1O + hydrogen atom, [H]; 99.2
C-O: CS(=O)(=O)C1[CH]CCCC1 + hydroxyl radical, [OH]; 97.9
C-H: CS(=O)(=O)[C]1CCCCC1O + hydrogen atom, [H]; 97.6
C-H: CS(=O)(=O)C1CCCC[C]1O + hydrogen atom, [H]; 92.0
C-S: C[S](=O)=O + OC1[CH]CCCC1; 74.2
C-S: methyl radical, [CH3] + O=[S](=O)C1CCCCC1O; 71.2

CS(=O)(=O)C1CCCCC1S(C)(=O)=O

C-H: [CH2]S(=O)(=O)C1CCCCC1S(C)(=O)=O + hydrogen atom, [H]; 104.9
C-H: CS(=O)(=O)C1C[CH]CCC1S(C)(=O)=O + hydrogen atom, [H]; 98.6
C-H: CS(=O)(=O)C1[CH]CCCC1S(C)(=O)=O + hydrogen atom, [H]; 96.9
C-H: CS(=O)(=O)[C]1CCCCC1S(C)(=O)=O + hydrogen atom, [H]; 92.4
C-S: methyl radical, [CH3] + CS(=O)(=O)C1CCCCC1[S](=O)=O; 70.8
C-S: C[S](=O)=O + CS(=O)(=O)C1[CH]CCCC1; 69.3

CS(=O)(=O)C1CCCCC1[N+](=O)[O-]

C-H: [CH2]S(=O)(=O)C1CCCCC1[N+](=O)[O-] + hydrogen atom, [H]; 104.6
C-H: CS(=O)(=O)C1CCC[CH]C1[N+](=O)[O-] + hydrogen atom, [H]; 101.2
C-H: CS(=O)(=O)C1C[CH]CCC1[N+](=O)[O-] + hydrogen atom, [H]; 99.9
C-H: CS(=O)(=O)C1CC[CH]CC1[N+](=O)[O-] + hydrogen atom, [H]; 99.8
C-H: CS(=O)(=O)C1[CH]CCCC1[N+](=O)[O-] + hydrogen atom, [H]; 98.6
C-H: CS(=O)(=O)[C]1CCCCC1[N+](=O)[O-] + hydrogen atom, [H]; 96.2
C-H: CS(=O)(=O)C1CCCC[C]1[N+](=O)[O-] + hydrogen atom, [H]; 92.6
C-S: methyl radical, [CH3] + O=[N+]([O-])C1CCCCC1[S](=O)=O; 71.8
C-S: C[S](=O)=O + O=[N+]([O-])C1[CH]CCCC1; 70.4
C-N: CS(=O)(=O)C1[CH]CCCC1 + O=[N+][O-]; 61.3